## Reaction thermochemistry, calculated (isolated molecules, 298.15 K, ±0.5 to 1 kcal/mol)

reaction,type,ΔH (kcal/mol)
C[Si](C)(C)C=NO + ClCl -> C[Si](C)(C=NO)CCl + Cl,chlorination of a saturated carbon,-25.5
C[Si](C)(C)C=NO + [H][H] -> C[Si](C)(C)CNO,hydrogenation of the C=N bond,-13.1
Clc1ccc(C(c2ccccc2)C2CC2)cc1 + ClCl -> Clc1ccc(C(c2ccccc2)C2CC2Cl)cc1 + Cl,chlorination of a saturated carbon,-28.8
Clc1ccc(C(c2ccccc2)C2CC2)cc1 + ClCl -> Clc1ccc(C(c2cccc(Cl)c2)C2CC2)cc1 + Cl,chlorination of the aromatic ring,-29.7
Clc1ccc(C(c2ccccc2)C2CC2)cc1 + C -> Cc1ccc(Cl)cc1 + c1ccc(CC2CC2)cc1,exchange of groups with methane,3.9
Clc1ccc(C(c2ccccc2)C2CC2)cc1 + ClCl -> Clc1ccc(C(Cl)(c2ccccc2)C2CC2)cc1 + Cl,chlorination of a saturated carbon,-28.8
CC(=O)Oc1c[nH]c2cc(Br)ccc12 + Cl -> CC(=O)Oc1c[nH]c2cc(Cl)ccc12 + Br,exchange of bromine for chlorine,1.1
CC(=O)Oc1c[nH]c2cc(Br)ccc12 + ClCl -> CC(=O)Oc1c[nH]c2cc(Br)cc(Cl)c12 + Cl,chlorination of the aromatic ring,-27.6
CC(=O)Oc1c[nH]c2cc(Br)ccc12 + O[N+](=O)[O-] -> CC(=O)Oc1c[nH]c2cc(Br)cc([N+](=O)[O-])c12 + O,nitration of the aromatic ring with nitric acid,-27.1
CC(=O)Oc1c[nH]c2cc(Br)ccc12 + ClCl -> O=C(CCl)Oc1c[nH]c2cc(Br)ccc12 + Cl,chlorination of a saturated carbon,-22.6
Clc1ccc(CSSCc2ccco2)cc1 + [H][H] -> SCc1ccc(Cl)cc1 + SCc1ccco1,cleavage of the disulfide with hydrogen,-0.8
Clc1ccc(CSSCc2ccco2)cc1 + O[N+](=O)[O-] -> O=[N+]([O-])c1coc(CSSCc2ccc(Cl)cc2)c1 + O,nitration of the aromatic ring with nitric acid,-27.4
Clc1ccc(CSSCc2ccco2)cc1 + ClCl -> Clc1ccc(CSSC(Cl)c2ccco2)cc1 + Cl,chlorination of a saturated carbon,-25.9
Clc1ccc(CSSCc2ccco2)cc1 + C -> CSSCc1ccco1 + Cc1ccc(Cl)cc1,exchange of groups with methane,4.8
C=CC(CC#N)OC(=O)CC(C)=O + ClCl -> C=CC(OC(=O)CC(C)=O)C(Cl)C#N + Cl,chlorination of a saturated carbon,-22.4
C=CC(CC#N)OC(=O)CC(C)=O + Br -> CC(=O)CC(=O)OC(CC#N)CCBr,addition of hydrogen bromide to the C=C bond,-18.1
C=CC(CC#N)OC(=O)CC(C)=O + C -> C=CC(CC#N)OC(=O)CC=O + CC,exchange of groups with methane,10.8
C=CC(CC#N)OC(=O)CC(C)=O + C -> C=C + CC(=O)CC(=O)OC(C)CC#N,exchange of groups with methane,2.7
C#Cc1nc(C(=O)OC)c[nH]1 + O[N+](=O)[O-] -> C#Cc1nc(C(=O)OC)c([N+](=O)[O-])[nH]1 + O,nitration of the aromatic ring with nitric acid,-20.2
C#Cc1nc(C(=O)OC)c[nH]1 + ClCl -> C#Cc1nc(C(=O)OC)c(Cl)[nH]1 + Cl,chlorination of the aromatic ring,-24.1
C#Cc1nc(C(=O)OC)c[nH]1 + C -> C#C + COC(=O)c1c[nH]c(C)n1,exchange of groups with methane,3.9
C#Cc1nc(C(=O)OC)c[nH]1 + O -> C#Cc1nc(C(=O)O)c[nH]1 + CO,hydrolysis of the C(=O)-O bond,3.2
CC(=O)NC1CC(S(C)(=O)=O)C(=O)O1 + ClCl -> CC(=O)NC1(Cl)CC(S(C)(=O)=O)C(=O)O1 + Cl,chlorination of a saturated carbon,-24.8
CC(=O)NC1CC(S(C)(=O)=O)C(=O)O1 + C -> CC + CS(=O)(=O)C1CC(NC=O)OC1=O,exchange of groups with methane,9.7
CC(=O)NC1CC(S(C)(=O)=O)C(=O)O1 + ClCl -> CS(=O)(=O)C1CC(NC(=O)CCl)OC1=O + Cl,chlorination of a saturated carbon,-23.8
CC(=O)NC1CC(S(C)(=O)=O)C(=O)O1 + O -> CC(=O)O + CS(=O)(=O)C1CC(N)OC1=O,hydrolysis of the C(=O)-N bond,2.4
CC(=O)Nc1c[nH]c(F)n1 + O[N+](=O)[O-] -> CC(=O)Nc1nc(F)[nH]c1[N+](=O)[O-] + O,nitration of the aromatic ring with nitric acid,-26.1
CC(=O)Nc1c[nH]c(F)n1 + O -> CC(=O)O + Nc1c[nH]c(F)n1,hydrolysis of the C(=O)-N bond,5.5
CC(=O)Nc1c[nH]c(F)n1 + ClCl -> CC(=O)Nc1nc(F)[nH]c1Cl + Cl,chlorination of the aromatic ring,-20.8
CC(=O)Nc1c[nH]c(F)n1 + C -> CC + O=CNc1c[nH]c(F)n1,exchange of groups with methane,8.9